## Wheel of single atoms of H and N, H13N13, computed

Start (Å):
N 2.56 0.98 -0.11
H 2.17 1.73 -0.03
N 1.39 2.51 -0.03
N 0.42 2.90 0.00
H -0.52 2.74 -0.01
N -1.48 2.51 0.01
H -2.10 1.79 -0.05
H -2.59 0.79 0.00
H -2.90 0.11 0.04
N -2.71 -0.98 0.02
H -2.23 -1.81 0.04
H -1.38 -2.47 -0.10
N -0.49 -2.73 0.05
H 0.52 -2.71 -0.07
N 1.40 -2.41 -0.02
N 2.14 -1.80 0.04
H 2.63 -0.92 0.02
N -1.83 0.03 -0.01
H -0.94 -0.07 0.01
N -0.09 -0.02 0.01
H 0.94 0.02 0.02
N 1.98 -0.07 0.02
N -0.08 -1.88 -0.06
H 0.03 -0.86 0.01
N -0.04 1.01 -0.02
H 0.04 1.88 -0.11

Relaxed: 3 H3N2, H2N2, H2N and 2 N2
Energy released: 7374 kJ/mol, ±2%

Relaxed positions (Å):
N (3.82, 0.32, 0.60); H (3.58, 1.21, 1.05); N (1.31, 2.85, 0.29); N (0.51, 3.19, -0.38); H (-1.69, 3.83, -1.58); N (-2.70, 3.70, -1.55); H (-3.06, 4.28, -2.31); H (-3.25, 2.13, -0.13); H (-4.89, 2.32, 1.26); N (-4.36, 1.46, 1.26); H (-4.38, 0.94, 2.12); H (-0.04, -4.25, -0.97); N (0.90, -4.03, -0.66); H (1.63, -4.62, -1.01); N (4.07, -4.32, -0.54); N (4.94, -3.81, -0.10); H (2.67, -1.17, -0.10); N (-3.21, 1.39, 0.58); H (-2.17, -0.44, 0.05); N (-1.18, -0.72, 0.12); H (1.77, 0.07, 0.63); N (2.65, -0.20, 0.20); N (1.26, -2.74, -0.53); H (0.40, -2.21, -0.39); N (-0.55, 0.15, 0.74); H (-1.20, 0.91, 1.01)